## Electron affinities of radicals, calculated (gas phase, 298.15 K, ±1.9 kJ/mol)

radical: anion; electron affinity (kJ/mol)
[NH]Cc1ccc(F)s1: [NH-]Cc1ccc(F)s1; 130.5
COCC[C](C)C(=O)O: COCC[C-](C)C(=O)O; 151.2
NC(=O)[CH]C(N)CS: NC(=O)[CH-]C(N)CS; 176.5
[NH]C(CS)CC(N)=O: [NH-]C(CS)CC(N)=O; 195.0
N#C[C]1CC(F)C(=O)O1: N#C[C-]1CC(F)C(=O)O1; 205.3
N#CC1C[C](F)C(=O)O1: N#CC1C[C-](F)C(=O)O1; 228.1
CC(C)(C)CC([O])CF: CC(C)(C)CC([O-])CF; 234.2
NC(=O)CC(N)C[S]: NC(=O)CC(N)C[S-]; 251.0
[O]Cc1nc(F)cs1: [O-]Cc1nc(F)cs1; 263.0
[NH]C(=O)CC(N)CS: [NH-]C(=O)CC(N)CS; 297.8
COCCC(C)C([O])=O: COCCC(C)C(=O)[O-]; 333.0